Calculated isomers (gas phase, 298.15 K)

C17H24N2O2S (±1.3 kJ/mol):

isomer: relative enthalpy (kJ/mol)
- COC(=O)c1cc(CC[C@@]23CCCCN[C@@H]2SCC3)ccn1: 0
- COC(=O)c1cc(CC[C@@]23CCCCN[C@H]2SCC3)ccn1: 11

C11H15BrO (±2 kJ/mol):

- CC(C)(C)COc1cccc(Br)c1: 0
- CC(C)(CBr)c1ccccc1CO: 6

C4H10O4S2 (±0.8 kJ/mol):

- C[C@@H](OS(C)(=O)=O)[S@](C)=O: 0
- C[C@@H](OS(C)(=O)=O)[S@@](C)=O: 3

C11H14O2 (±1 kJ/mol):

- O[C@@H](Cc1ccccc1)C[C@H]1CO1: 0
- O[C@@H](Cc1ccccc1)C[C@@H]1CO1: 1

C11H10FN3O (±3 kJ/mol):

- CC(=O)Nc1cc(-c2ccc(F)cc2)n[nH]1: 0
- CC(=O)Nc1cc(-c2ccc(F)cc2)[nH]n1: 2

C6H6FN5O2S (±3 kJ/mol):

- C[C@@H](F)c1c(C#N)nnnc1S(N)(=O)=O: 0
- COCn1nnc(Oc2ncsc2F)n1: 24

C7H10O4 (±0.9 kJ/mol):

- COC(=O)/C=C(/C)CC(=O)O: 0
- COC(=O)/C=C(\C)CC(=O)O: 12

C5H10N2O2 (±0.8 kJ/mol):

- N#CC[C@@H](O)[C@@H](O)CN: 0
- N#CC[C@@H](O)[C@H](O)CN: 1